## Enthalpies of isomers of C11H11NO2 (computed, gas phase, 298.15 K, ±1 kJ/mol)

{"isomer": "O=C(/C=C/[C@@H]1CO1)Cc1ccncc1", "delta_h_relative_to_the_lowest_isomer_listed_kj_per_mol": 0.0}
{"isomer": "O=C(/C=C\\[C@@H]1CO1)Cc1ccncc1", "delta_h_relative_to_the_lowest_isomer_listed_kj_per_mol": 4.9}